# Calculated torsional energies (isolated molecules, the rest relaxed at each angle, atoms numbered as in the SMILES, hydrogens last, ±0.1 kcal/mol)

## c1coc([C@@H]2CCCO2)c1

{"o3_c4_c5_c6_angle_degrees": 0, "relative_energy_kcal_per_mol": 1.6}
{"o3_c4_c5_c6_angle_degrees": 60, "relative_energy_kcal_per_mol": 0.5}
{"o3_c4_c5_c6_angle_degrees": 120, "relative_energy_kcal_per_mol": 2.8}
{"o3_c4_c5_c6_angle_degrees": 180, "relative_energy_kcal_per_mol": 1.5}
{"o3_c4_c5_c6_angle_degrees": 240, "relative_energy_kcal_per_mol": 2.0}
{"o3_c4_c5_c6_angle_degrees": 300, "relative_energy_kcal_per_mol": 0.0}

## CC=C=COC(C)=O

{"c4_o5_c6_c7_angle_degrees": 0, "relative_energy_kcal_per_mol": 6.6}
{"c4_o5_c6_c7_angle_degrees": 60, "relative_energy_kcal_per_mol": 10.2}
{"c4_o5_c6_c7_angle_degrees": 120, "relative_energy_kcal_per_mol": 8.0}
{"c4_o5_c6_c7_angle_degrees": 180, "relative_energy_kcal_per_mol": 0.0}
{"c4_o5_c6_c7_angle_degrees": 240, "relative_energy_kcal_per_mol": 8.0}
{"c4_o5_c6_c7_angle_degrees": 300, "relative_energy_kcal_per_mol": 10.2}

## O/C=C/c1ccc(F)cc1

{"c2_c3_c4_c5_angle_degrees": 0, "relative_energy_kcal_per_mol": 0.1}
{"c2_c3_c4_c5_angle_degrees": 60, "relative_energy_kcal_per_mol": 1.3}
{"c2_c3_c4_c5_angle_degrees": 120, "relative_energy_kcal_per_mol": 1.3}
{"c2_c3_c4_c5_angle_degrees": 180, "relative_energy_kcal_per_mol": 0.1}
{"c2_c3_c4_c5_angle_degrees": 240, "relative_energy_kcal_per_mol": 1.3}
{"c2_c3_c4_c5_angle_degrees": 300, "relative_energy_kcal_per_mol": 1.3}